# Calculated electron affinities of radicals (gas phase, 298.15 K, ±0.6 kcal/mol)

| radical | anion | electron affinity (kcal/mol) |
| --- | --- | --- |
| COC(=O)[C](NC(C)=O)NC(=O)c1ccccc1 | COC(=O)[C-](NC(C)=O)NC(=O)c1ccccc1 | 42.3 |
| COC(=O)C([N]C(C)=O)NC(=O)c1ccccc1 | COC(=O)C([N-]C(C)=O)NC(=O)c1ccccc1 | 78.8 |
| [CH2]C(=O)NC(NC(=O)c1ccccc1)C(=O)OC | [CH2-]C(=O)NC(NC(=O)c1ccccc1)C(=O)OC | 49.3 |
| COC(=O)C([N]C(=O)c1ccccc1)NC(C)=O | COC(=O)C([N-]C(=O)c1ccccc1)NC(C)=O | 82.1 |
| C[N]S(=O)(=O)c1cccc(NC(C)=O)c1 | C[N-]S(=O)(=O)c1cccc(NC(C)=O)c1 | 73.0 |
| CNS(=O)(=O)c1cccc([N]C(C)=O)c1 | CNS(=O)(=O)c1cccc([N-]C(C)=O)c1 | 73.7 |
| [CH2]C(=O)Nc1cccc(S(=O)(=O)NC)c1 | [CH2-]C(=O)Nc1cccc(S(=O)(=O)NC)c1 | 54.5 |
| [O]C(=O)c1cc(Cl)nc(Br)c1 | O=C([O-])c1cc(Cl)nc(Br)c1 | 100.9 |